Distorted molecules, calculated positions (Å), displacements from the relaxed shape (Å), forces (eV/Å, ±0.009) and work on the way back, half of force times distance (eV). Atoms in the order of the SMILES, hydrogens last

CC(=O)O/C=N/OC(=O)Cc1ccncc1:

atom x y z dx dy dz Fx Fy Fz work
C1 2.860 -2.513 -2.733 0.006 0.001 0.048 -1.184 0.810 -2.692 0.068
C2 2.045 -2.810 -1.583 -0.073 0.020 -0.061 0.779 -3.562 1.980 0.124
O3 1.818 -3.924 -1.121 -0.040 -0.013 -0.035 -0.132 1.356 -0.954 -0.011
O4 1.751 -1.705 -0.960 -0.001 -0.048 -0.070 -1.628 3.043 2.403 0.156
C5 1.017 -1.771 0.237 -0.023 0.018 -0.020 1.596 -6.009 -4.041 0.032
N6 0.804 -0.789 0.859 0.022 -0.076 -0.017 -0.524 7.148 2.429 0.298
O7 0.027 -1.017 1.970 -0.012 0.032 -0.059 -0.300 -1.367 1.011 0.050
C8 -0.367 0.043 2.705 0.070 0.004 -0.006 -4.392 -1.713 3.993 0.169
O9 -1.121 -0.207 3.735 -0.051 -0.032 0.032 3.797 0.940 -4.535 0.184
C10 -0.166 1.382 2.180 -0.001 -0.028 0.038 0.252 1.287 -1.107 0.039
C11 -0.956 1.700 0.934 0.101 0.012 -0.021 -5.934 -1.826 3.335 0.346
C12 -2.437 1.547 1.050 0.001 -0.002 -0.003 1.270 -0.471 2.985 0.003
C13 -3.222 1.873 -0.020 0.001 0.041 0.036 -1.265 -0.911 0.817 0.005
N14 -2.709 2.230 -1.190 0.025 -0.008 0.042 -1.573 0.402 -1.503 0.053
C15 -1.428 2.299 -1.326 -0.020 -0.068 -0.012 1.353 1.402 -1.369 0.053
C16 -0.577 2.059 -0.267 -0.040 -0.045 -0.003 4.929 0.771 -1.686 0.113
H17 2.171 -1.939 -3.449 -0.026 0.026 0.004 1.157 -0.843 0.655 0.025
H18 3.710 -1.887 -2.552 0.005 -0.012 0.004 0.252 0.349 0.458 0.001
H19 3.170 -3.442 -3.149 -0.012 -0.005 0.096 0.203 -0.490 -0.604 0.029
H20 0.723 -2.753 0.515 -0.021 0.030 -0.046 -0.317 -0.812 0.064 0.010
H21 -0.349 2.092 2.957 0.041 -0.014 0.010 -0.455 0.347 0.484 0.009
H22 0.818 1.534 1.868 -0.060 0.028 0.012 1.962 -0.026 -0.177 0.060
H23 -2.915 1.195 2.093 -0.017 -0.030 0.115 1.170 0.867 -2.575 0.171
H24 -4.332 1.758 0.061 -0.033 0.030 0.061 1.106 0.292 -0.224 0.021
H25 -0.973 2.727 -2.282 0.050 0.031 -0.012 -0.917 -0.929 1.216 0.045
H26 0.539 2.177 -0.383 0.009 -0.035 0.018 -1.206 -0.057 -0.362 0.008

Sum of the work: 2.062 eV. Energy above the relaxed shape: 2.107 eV

CO[C@@H](C=O)/C=C\C(N)=O:

atom x y z dx dy dz Fx Fy Fz work
C1 1.981 -0.413 1.683 0.066 0.025 -0.087 -4.161 -4.081 4.349 0.378
O2 1.969 0.465 0.739 0.038 0.001 0.062 -1.403 2.444 -5.385 0.192
C3 0.699 0.430 0.058 0.017 -0.112 0.027 -0.138 1.700 1.179 0.080
C4 0.685 1.641 -0.865 -0.092 -0.100 0.033 31.788 -15.634 23.588 0.291
O5 0.050 2.092 -1.442 0.209 -0.061 0.097 -30.950 18.093 -25.314 5.014
C6 0.384 -0.758 -0.709 0.007 -0.046 0.033 1.289 -0.455 -0.659 -0.004
C7 -0.817 -1.269 -0.902 -0.001 0.012 0.022 3.658 -5.631 -4.209 0.082
C8 -2.091 -0.970 -0.484 0.034 -0.141 -0.123 5.898 13.828 -3.455 0.662
N9 -2.414 0.440 -0.433 -0.042 -0.065 -0.033 10.082 -0.218 -5.710 0.110
O10 -2.819 -1.587 0.009 0.082 0.054 -0.102 -11.320 -12.200 7.063 1.154
H11 2.913 -0.334 2.138 0.006 0.081 -0.071 1.666 -0.737 0.911 0.057
H12 1.172 -0.050 2.510 -0.008 0.078 -0.006 1.504 -1.218 -1.250 0.050
H13 1.601 -1.570 1.363 -0.081 -0.116 -0.083 1.404 2.855 0.830 0.257
H14 -0.097 0.712 0.765 0.022 -0.039 0.015 0.083 -0.550 0.236 -0.013
H15 1.738 2.224 -0.880 -0.030 0.006 0.057 0.292 -1.429 1.191 -0.025
H16 1.230 -1.167 -1.305 -0.025 0.018 -0.136 -0.589 0.011 0.822 0.048
H17 -0.754 -2.369 -1.505 0.127 -0.153 -0.043 -0.444 3.175 1.432 0.302
H18 -3.185 0.720 -0.068 0.105 -0.080 0.046 -6.026 2.003 2.670 0.335
H19 -1.739 1.146 -0.977 0.070 0.024 -0.011 -2.635 -1.956 1.710 0.125

Sum of the work: 9.095 eV. Energy above the relaxed shape: 8.204 eV